Electron affinities of radicals (calculated, gas phase, 298.15 K, ±2 kJ/mol)

radical	anion	electron affinity (kJ/mol)
[CH2]S(=O)(=O)N1CC(C(=O)O)CC1=O	[CH2-]S(=O)(=O)N1CC(C(=O)O)CC1=O	264
CS(=O)(=O)N1C[C](C(=O)O)CC1=O	CS(=O)(=O)N1C[C-](C(=O)O)CC1=O	232
CS(=O)(=O)N1CC(C([O])=O)CC1=O	CS(=O)(=O)N1CC(C(=O)[O-])CC1=O	414
CS(=O)(=O)N1CC(C(=O)O)[CH]C1=O	CS(=O)(=O)N1CC(C(=O)O)[CH-]C1=O	284